# Calculated enthalpies of homolysis of CC=COC(F)(F)F (isolated molecules, 298.15 K, from a machine-learned potential, ±0.5 kcal/mol)

bond	radicals formed	enthalpy of homolysis (kcal/mol)
C-O	CC=C[O] + F[C](F)F	77.7
C-H	[CH2]C=COC(F)(F)F + [H] (hydrogen atom)	87.1
C-C	[CH3] (methyl radical) + [CH]=COC(F)(F)F	105.4
C-O	[CH]=CC + [O]C(F)(F)F	110.2
C-H	C[C]=COC(F)(F)F + [H] (hydrogen atom)	111.6
C-H	CC=[C]OC(F)(F)F + [H] (hydrogen atom)	112.7
C-F	CC=CO[C](F)F + [F] (fluorine atom)	127.9